# Bond lengths and angles, computed (gas phase, atoms numbered as in the SMILES, hydrogens last)

## C=C(C)CC(=O)/C=C\C(C)C

bond: length (Å)
C1=C2: 1.335
C2-C3: 1.499
C2-C4: 1.509
C4-C5: 1.521
C5=O6: 1.217
C5-C7: 1.480
C7=C8: 1.342
C8-C9: 1.498
C9-C10: 1.525
C9-C11: 1.530
C1-H12: 1.082
C1-H13: 1.081
C3-H14: 1.087
C3-H15: 1.091
C3-H16: 1.091
C4-H17: 1.090
C4-H18: 1.090
C7-H19: 1.083
C8-H20: 1.087
C9-H21: 1.088
C10-H22: 1.089
C10-H23: 1.092
C10-H24: 1.090
C11-H25: 1.091
C11-H26: 1.088
C11-H27: 1.090

angle: value (degrees)
C1-C2-C3: 122.6
C1-C2-C4: 121.4
C3-C2-C4: 115.9
C2-C4-C5: 110.0
C4-C5-O6: 120.9
C4-C5-C7: 115.6
O6-C5-C7: 123.5
C5-C7-C8: 125.2
C7-C8-C9: 128.1
C8-C9-C10: 110.0
C8-C9-C11: 109.4
C10-C9-C11: 110.9

## CC[C@]1(O)COc2cc(P(C)C)cc(NO)c21

bond: length (Å)
C1-C2: 1.522
C2-C3: 1.525
C3-O4: 1.430
C3-C5: 1.548
C5-O6: 1.438
O6-C7: 1.364
C7:C8: 1.388
C8:C9: 1.396
C9-P10: 1.836
P10-C11: 1.839
P10-C12: 1.838
C9:C13: 1.402
C13:C14: 1.392
C14-N15: 1.407
N15-O16: 1.421
C14:C17: 1.395
C17-C3: 1.503
C17:C7: 1.380
C1-H18: 1.090
C1-H19: 1.089
C1-H20: 1.088
C2-H21: 1.092
C2-H22: 1.090
O4-H23: 0.962
C5-H24: 1.092
C5-H25: 1.087
C8-H26: 1.081
C11-H27: 1.089
C11-H28: 1.090
C11-H29: 1.090
C12-H30: 1.090
C12-H31: 1.090
C12-H32: 1.089
C13-H33: 1.079
N15-H34: 1.014
O16-H35: 0.960

angle: value (degrees)
C1-C2-C3: 113.3
C2-C3-O4: 105.4
C2-C3-C5: 113.0
C2-C3-C17: 113.8
O4-C3-C5: 111.8
O4-C3-C17: 112.9
C5-C3-C17: 100.1
C3-C5-O6: 108.1
C5-O6-C7: 107.1
O6-C7-C8: 124.3
O6-C7-C17: 113.1
C8-C7-C17: 122.6
C7-C8-C9: 117.2
C8-C9-P10: 116.8

## COC(=O)COC(=O)/C=C/F

bond: length (Å)
C1-O2: 1.434
O2-C3: 1.337
C3=O4: 1.199
C3-C5: 1.514
C5-O6: 1.415
O6-C7: 1.351
C7=O8: 1.205
C7-C9: 1.470
C9=C10: 1.327
C10-F11: 1.329
C1-H12: 1.086
C1-H13: 1.083
C1-H14: 1.087
C5-H15: 1.086
C5-H16: 1.087
C9-H17: 1.078
C10-H18: 1.080

angle: value (degrees)
C1-O2-C3: 114.4
O2-C3-O4: 125.1
O2-C3-C5: 109.5
O4-C3-C5: 125.4
C3-C5-O6: 111.0
C5-O6-C7: 114.1
O6-C7-O8: 123.3
O6-C7-C9: 110.5
O8-C7-C9: 126.2
C7-C9-C10: 118.2
C9-C10-F11: 121.6

## CN(C)c1cccc(O)c1

bond: length (Å)
C1-N2: 1.449
N2-C3: 1.448
N2-C4: 1.389
C4:C5: 1.407
C5:C6: 1.386
C6:C7: 1.390
C7:C8: 1.389
C8-O9: 1.367
C8:C10: 1.388
C10:C4: 1.402
C1-H11: 1.086
C1-H12: 1.096
C1-H13: 1.088
C3-H14: 1.088
C3-H15: 1.097
C3-H16: 1.086
C5-H17: 1.077
C6-H18: 1.081
C7-H19: 1.082
O9-H20: 0.959
C10-H21: 1.078

angle: value (degrees)
C1-N2-C3: 115.4
C1-N2-C4: 117.4
C3-N2-C4: 117.6
N2-C4-C5: 121.0
N2-C4-C10: 120.8
C5-C4-C10: 118.2
C4-C5-C6: 120.2
C5-C6-C7: 121.6
C6-C7-C8: 118.1
C7-C8-O9: 122.1
C7-C8-C10: 121.5
O9-C8-C10: 116.4
C8-C10-C4: 120.4